Isomers (computed, gas phase, 298.15 K)

**C18H26N2O (±0.04 eV)**

| isomer | relative enthalpy (eV) |
| --- | --- |
| CC(=O)Nc1ccc(C(C)(C)C)cc1/N=C/C1CCCC1 | 0.000 |
| C[C@H](Nc1ccccc1C=O)[C@H]1NCC[C@H]2CCCC[C@@H]21 | 0.133 |
| O=C(N[C@H]1CC[C@H]2CCCCC[C@H]2NC1)c1ccccc1 | 0.137 |
| CC(=O)c1ncc2c(c1C)[C@H](CC1CCCCCC1)CN2 | 0.359 |
| CC(C)c1ccc(/N=N/[C@H]2CC[C@@H]3OCCC[C@H]3C2)cc1 | 1.333 |
| C(=N\[C@H](NC1CCCC1)c1ccccc1)/[C@H]1CCCCO1 | 1.381 |

**C9H16N2O4 (±0.011 eV)**

| isomer | relative enthalpy (eV) |
| --- | --- |
| O=[N+]([O-])[C@H]1C[C@H]2CCC[C@@H](O)N[C@H]2CO1 | 0.000 |
| O=[N+]([O-])[C@H]1C[C@H]2CCC[C@@H](O)N[C@@H]2CO1 | 0.040 |
| O=[N+]([O-])[C@H]1C[C@@H]2CCC[C@H](O)N[C@H]2CO1 | 0.047 |
| O=[N+]([O-])[C@H]1C[C@H]2CCC[C@H](O)N[C@@H]2CO1 | 0.066 |

**C13H12ClOP (±0.03 eV)**

| isomer | relative enthalpy (eV) |
| --- | --- |
| Clc1ccc(C[P@H]Oc2ccccc2)cc1 | 0.000 |
| Clc1ccc([P@H]COc2ccccc2)cc1 | 0.814 |